# Bond dissociation enthalpies (computed, gas phase, 298.15 K, ±0.5 kcal/mol)

## CNC(=O)NCCc1ccccc1

bond	radicals formed	bond dissociation enthalpy (kcal/mol)
C-H	CNC(=O)NCCc1cc[c]cc1 + [H]	112.8
C-H	CNC(=O)NCCc1c[c]ccc1 + [H]	112.4
C-H	CNC(=O)NCCc1[c]cccc1 + [H]	112.4
C-C	[CH2]CNC(=O)NC + [c]1ccccc1	105.0
N-H	CNC(=O)[N]CCc1ccccc1 + [H]	102.7
N-H	C[N]C(=O)NCCc1ccccc1 + [H]	101.5
C-N	CN[C]=O + [NH]CCc1ccccc1	95.3
C-H	CNC(=O)N[CH]Cc1ccccc1 + [H]	94.4
C-N	C[NH] + O=[C]NCCc1ccccc1	94.2
C-H	[CH2]NC(=O)NCCc1ccccc1 + [H]	93.6
C-N	CNC([NH])=O + [CH2]Cc1ccccc1	92.4
C-H	CNC(=O)NC[CH]c1ccccc1 + [H]	90.6
C-N	[CH3] + [NH]C(=O)NCCc1ccccc1	89.4
C-C	[CH2]NC(=O)NC + [CH2]c1ccccc1	72.9

## CNC(=O)NCF

bond	radicals formed	bond dissociation enthalpy (kcal/mol)
C-F	[CH2]NC(=O)NC + [F]	110.6
N-H	CNC(=O)[N]CF + [H]	104.1
N-H	C[N]C(=O)NCF + [H]	103.0
C-H	CNC(=O)N[CH]F + [H]	98.7
C-N	CNC([NH])=O + [CH2]F	96.5
C-N	C[NH] + O=[C]NCF	95.7
C-H	[CH2]NC(=O)NCF + [H]	94.6
C-N	CN[C]=O + [NH]CF	94.0
C-N	[CH3] + [NH]C(=O)NCF	91.1

## CNC(=O)NCN(C)C

bond	radicals formed	bond dissociation enthalpy (kcal/mol)
N-H	CNC(=O)[N]CN(C)C + [H]	102.6
N-H	C[N]C(=O)NCN(C)C + [H]	100.9
C-N	CN[C]=O + CN(C)C[NH]	94.1
C-N	C[NH] + CN(C)CN[C]=O	92.9
C-H	[CH2]N(C)CNC(=O)NC + [H]	92.1
C-H	[CH2]NC(=O)NCN(C)C + [H]	91.6
C-H	CNC(=O)N[CH]N(C)C + [H]	90.9
C-N	[CH3] + CN(C)CNC([NH])=O	88.9
C-N	CNC([NH])=O + [CH2]N(C)C	84.5
C-N	C[N]CNC(=O)NC + [CH3]	79.3
C-N	[CH2]NC(=O)NC + C[N]C	75.7